**Calculated vibrations (gas phase, harmonic)**

**C[C@@H](Oc1cncc2[nH]cc(NO)c12)[C@@H]1CCc2ncnnc21, C15H16N6O2**

Vibrational wavenumbers, cm⁻¹: 25, 40, 69, 72, 94, 117, 129, 138, 172, 198, 210, 223, 227, 241, 256, 287, 310, 347, 368, 378, 410, 456, 483, 496, 507, 523, 537, 548, 573, 602, 618, 624, 633, 650, 676, 723, 740, 766, 768, 783, 805, 835, 857, 874, 875, 891, 909, 925, 938, 960, 972, 997, 1004, 1013, 1027, 1069, 1091, 1127, 1143, 1147, 1157, 1165, 1173, 1181, 1212, 1232, 1254, 1267, 1292, 1298, 1300, 1314, 1326, 1330, 1345, 1357, 1366, 1399, 1403, 1409, 1422, 1438, 1450, 1470, 1481, 1494, 1497, 1507, 1518, 1525, 1590, 1593, 1615, 1631, 1658, 3020, 3044, 3045, 3078, 3084, 3124, 3125, 3135, 3138, 3168, 3175, 3200, 3257, 3524, 3694, 3712
Zero-point energy: 194.0 kcal/mol
Entropy at 298.15 K (vibrations below 60 cm^-1 counted as 60): 582.5 J/(mol K)
Rotational constants (GHz): 0.376, 0.295, 0.251

**N#C[C@@H](CCCO)Cc1ccccc1, C12H15NO**

Vibrational wavenumbers, cm⁻¹: 27, 35, 58, 60, 91, 120, 156, 186, 236, 258, 290, 312, 349, 391, 411, 463, 493, 540, 589, 604, 629, 712, 759, 775, 818, 844, 861, 891, 917, 936, 963, 989, 1007, 1019, 1034, 1050, 1074, 1086, 1100, 1110, 1118, 1167, 1174, 1199, 1202, 1235, 1265, 1300, 1324, 1327, 1339, 1352, 1368, 1386, 1391, 1414, 1423, 1487, 1488, 1496, 1505, 1518, 1534, 1633, 1655, 2287, 3017, 3030, 3038, 3048, 3052, 3061, 3094, 3100, 3102, 3166, 3174, 3188, 3198, 3209, 3837
Zero-point energy: 154.6 kcal/mol
Entropy at 298.15 K (vibrations below 60 cm^-1 counted as 60): 498.9 J/(mol K)
Rotational constants (GHz): 0.950, 0.376, 0.304

**O=C(O[C@@H]1CCCC[C@@H]1OC(F)(F)F)c1cnsn1, C10H11F3N2O3S**

Vibrational wavenumbers, cm⁻¹: 24, 31, 41, 56, 72, 88, 104, 143, 177, 189, 223, 244, 274, 297, 355, 372, 437, 441, 456, 475, 527, 535, 564, 603, 628, 643, 646, 710, 711, 795, 800, 810, 824, 846, 867, 868, 900, 921, 934, 938, 972, 1005, 1031, 1050, 1073, 1099, 1100, 1150, 1173, 1176, 1183, 1244, 1257, 1266, 1278, 1296, 1325, 1341, 1348, 1362, 1377, 1386, 1388, 1397, 1412, 1432, 1440, 1486, 1496, 1499, 1512, 1520, 1770, 3025, 3039, 3050, 3059, 3069, 3091, 3097, 3103, 3112, 3115, 3242
Zero-point energy: 137.8 kcal/mol
Entropy at 298.15 K (vibrations below 60 cm^-1 counted as 60): 553.2 J/(mol K)
Rotational constants (GHz): 0.567, 0.216, 0.184

**NC(=O)C[C@@](c1c[nH]cn1)([C@@H]1CCCc2ccccc21)S(N)(=O)=O, C16H20N4O3S**

Vibrational wavenumbers, cm⁻¹: 37, 44, 67, 74, 92, 96, 112, 127, 138, 166, 180, 199, 231, 238, 250, 273, 284, 313, 315, 325, 350, 369, 415, 432, 458, 470, 486, 506, 519, 521, 550, 563, 576, 580, 586, 608, 614, 654, 663, 717, 746, 751, 764, 774, 781, 804, 822, 840, 843, 872, 888, 897, 902, 916, 934, 952, 954, 975, 997, 1005, 1010, 1038, 1059, 1073, 1098, 1104, 1115, 1135, 1146, 1150, 1161, 1169, 1177, 1190, 1205, 1223, 1234, 1247, 1250, 1268, 1273, 1312, 1316, 1330, 1343, 1355, 1366, 1373, 1378, 1383, 1398, 1410, 1476, 1482, 1490, 1493, 1498, 1507, 1529, 1533, 1581, 1624, 1627, 1644, 1649, 1765, 3027, 3038, 3053, 3083, 3083, 3086, 3094, 3110, 3140, 3168, 3182, 3193, 3203, 3268, 3287, 3434, 3545, 3562, 3673, 3689
Zero-point energy: 225.5 kcal/mol
Entropy at 298.15 K (vibrations below 60 cm^-1 counted as 60): 618.5 J/(mol K)
Rotational constants (GHz): 0.314, 0.231, 0.206